Calculated reaction thermochemistry (gas phase, 298.15 K, ±3 kJ/mol):

reaction	type	heat of reaction (kJ/mol)
NS(=O)(=O)C(O)C1CC2COCC2C1 + chlorine, ClCl -> NS(=O)(=O)C(O)C1CC2COCC2C1Cl + hydrogen chloride, Cl	chlorination of a saturated carbon	-132
NS(=O)(=O)C(O)C1CC2COCC2C1 + chlorine, ClCl -> NS(=O)(=O)C(O)C1CC2COC(Cl)C2C1 + hydrogen chloride, Cl	chlorination of a saturated carbon	-144
NS(=O)(=O)C(O)C1CC2COCC2C1 + methane, C -> CC1CC2COCC2C1 + NS(=O)(=O)CO	exchange of groups with methane	30
NS(=O)(=O)C(O)C1CC2COCC2C1 -> NS(=O)(=O)C=C1CC2COCC2C1 + water, O	loss of water	52